# Bond lengths and angles (calculated, gas phase, atoms numbered as in the SMILES, hydrogens last)

## CC(=O)NCN(C)c1nnc2c(c1C(F)F)CC2

bond,length (Å)
C1-C2,1.509
C2=O3,1.220
C2-N4,1.360
N4-C5,1.442
C5-N6,1.456
N6-C7,1.465
N6-C8,1.400
C8:N9,1.337
N9:N10,1.352
N10:C11,1.307
C11:C12,1.397
C12:C13,1.364
C13-C14,1.496
C14-F15,1.364
C14-F16,1.358
C12-C17,1.515
C17-C18,1.578
C13:C8,1.426
C18-C11,1.515
C1-H19,1.086
C1-H20,1.088
C1-H21,1.089
N4-H22,1.005
C5-H23,1.087
C5-H24,1.086
C7-H25,1.094
C7-H26,1.085
C7-H27,1.087
C14-H28,1.088
C17-H29,1.087
C17-H30,1.087
C18-H31,1.087
C18-H32,1.087

angle,value (degrees)
C1-C2-O3,122.0
C1-C2-N4,115.2
O3-C2-N4,122.8
C2-N4-C5,122.4
N4-C5-N6,115.3
C5-N6-C7,112.4
C5-N6-C8,115.3
C7-N6-C8,115.7
N6-C8-N9,116.6
N6-C8-C13,119.4
N9-C8-C13,123.9
C8-N9-N10,122.1
N9-N10-C11,114.7
N10-C11-C12,126.6

## C[Si](C)(C)c1cccc([SiH3])c1

bond,length (Å)
C1-Si2,1.868
Si2-C3,1.868
Si2-C4,1.867
Si2-C5,1.875
C5:C6,1.399
C6:C7,1.392
C7:C8,1.388
C8:C9,1.401
C9-Si10,1.862
C9:C11,1.398
C11:C5,1.402
C1-H12,1.091
C1-H13,1.091
C1-H14,1.090
C3-H15,1.091
C3-H16,1.090
C3-H17,1.091
C4-H18,1.091
C4-H19,1.091
C4-H20,1.091
C6-H21,1.083
C7-H22,1.081
C8-H23,1.083
Si10-H24,1.477
Si10-H25,1.476
Si10-H26,1.476
C11-H27,1.086

angle,value (degrees)
C1-Si2-C3,109.5
C1-Si2-C4,110.1
C1-Si2-C5,108.9
C3-Si2-C4,110.1
C3-Si2-C5,109.0
C4-Si2-C5,109.3
Si2-C5-C6,122.3
Si2-C5-C11,120.3
C6-C5-C11,117.5
C5-C6-C7,121.2
C6-C7-C8,120.0
C7-C8-C9,120.7
C8-C9-Si10,121.0
C8-C9-C11,118.1

## CO[C@@H]1CC[C@@H](C(C)(C)C)[C@H]1/N=N/[C@@]1(B(O)O)CS1

bond,length (Å)
C1-O2,1.410
O2-C3,1.415
C3-C4,1.537
C4-C5,1.546
C5-C6,1.538
C6-C7,1.541
C7-C8,1.531
C7-C9,1.531
C7-C10,1.530
C6-C11,1.538
C11-N12,1.458
N12=N13,1.243
N13-C14,1.455
C14-B15,1.599
B15-O16,1.348
B15-O17,1.358
C14-C18,1.494
C18-S19,1.795
C11-C3,1.531
S19-C14,1.836
C1-H20,1.086
C1-H21,1.093
C1-H22,1.094
C3-H23,1.096
C4-H24,1.090
C4-H25,1.089
C5-H26,1.089
C5-H27,1.088
C6-H28,1.095
C8-H29,1.091
C8-H30,1.089
C8-H31,1.088
C9-H32,1.091
C9-H33,1.091
C9-H34,1.090
C10-H35,1.092
C10-H36,1.091
C10-H37,1.091
C11-H38,1.089
O16-H39,0.970
O17-H40,0.961
C18-H41,1.081
C18-H42,1.081

angle,value (degrees)
C1-O2-C3,112.5
O2-C3-C4,112.4
O2-C3-C11,106.0
C4-C3-C11,104.5
C3-C4-C5,106.0
C4-C5-C6,105.6
C5-C6-C7,117.4
C5-C6-C11,103.4
C7-C6-C11,118.7
C6-C7-C8,114.6
C6-C7-C9,107.5
C6-C7-C10,109.0
C8-C7-C9,108.1
C8-C7-C10,108.8

## CO[C@@H]1CC[C@H](C(C)(C)C)[C@@H]1/N=N/[C@]1(B(O)O)CS1

bond,length (Å)
C1-O2,1.413
O2-C3,1.404
C3-C4,1.528
C4-C5,1.543
C5-C6,1.542
C6-C7,1.541
C7-C8,1.531
C7-C9,1.531
C7-C10,1.529
C6-C11,1.534
C11-N12,1.455
N12=N13,1.243
N13-C14,1.455
C14-B15,1.600
B15-O16,1.358
B15-O17,1.347
C14-C18,1.494
C18-S19,1.795
C11-C3,1.543
S19-C14,1.834
C1-H20,1.093
C1-H21,1.086
C1-H22,1.094
C3-H23,1.098
C4-H24,1.089
C4-H25,1.088
C5-H26,1.088
C5-H27,1.089
C6-H28,1.097
C8-H29,1.088
C8-H30,1.091
C8-H31,1.089
C9-H32,1.090
C9-H33,1.092
C9-H34,1.090
C10-H35,1.091
C10-H36,1.091
C10-H37,1.092
C11-H38,1.090
O16-H39,0.961
O17-H40,0.971
C18-H41,1.081
C18-H42,1.082

angle,value (degrees)
C1-O2-C3,112.8
O2-C3-C4,110.1
O2-C3-C11,115.1
C4-C3-C11,104.4
C3-C4-C5,105.8
C4-C5-C6,105.5
C5-C6-C7,117.1
C5-C6-C11,103.6
C7-C6-C11,118.7
C6-C7-C8,114.3
C6-C7-C9,107.6
C6-C7-C10,109.1
C8-C7-C9,108.4
C8-C7-C10,108.6

## CN(O)c1ccc(C(F)F)o1

bond,length (Å)
C1-N2,1.452
N2-O3,1.440
N2-C4,1.392
C4:C5,1.360
C5:C6,1.433
C6:C7,1.352
C7-C8,1.481
C8-F9,1.361
C8-F10,1.354
C7:O11,1.363
O11:C4,1.355
C1-H12,1.087
C1-H13,1.093
C1-H14,1.085
O3-H15,0.961
C5-H16,1.074
C6-H17,1.075
C8-H18,1.089

angle,value (degrees)
C1-N2-O3,107.1
C1-N2-C4,113.0
O3-N2-C4,108.3
N2-C4-C5,133.6
N2-C4-O11,115.1
C5-C4-O11,111.1
C4-C5-C6,105.7
C5-C6-C7,105.9
C6-C7-C8,133.0
C6-C7-O11,111.1
C8-C7-O11,115.9
C7-C8-F9,111.0
C7-C8-F10,108.8
F9-C8-F10,107.4

## CN(C)c1ncncc1CO[C@@H]1NCCc2ccccc21

bond,length (Å)
C1-N2,1.457
N2-C3,1.456
N2-C4,1.366
C4:N5,1.344
N5:C6,1.328
C6:N7,1.327
N7:C8,1.340
C8:C9,1.383
C9-C10,1.505
C10-O11,1.423
O11-C12,1.420
C12-N13,1.444
N13-C14,1.459
C14-C15,1.521
C15-C16,1.507
C16:C17,1.397
C17:C18,1.387
C18:C19,1.394
C19:C20,1.386
C20:C21,1.396
C9:C4,1.423
C21-C12,1.511
C21:C16,1.394
C1-H22,1.086
C1-H23,1.086
C1-H24,1.093
C3-H25,1.084
C3-H26,1.087
C3-H27,1.093
C6-H28,1.083
C8-H29,1.085
C10-H30,1.091
C10-H31,1.087
C12-H32,1.095
N13-H33,1.011
C14-H34,1.091
C14-H35,1.089
C15-H36,1.095
C15-H37,1.092
C17-H38,1.083
C18-H39,1.081
C19-H40,1.081
C20-H41,1.084

angle,value (degrees)
C1-N2-C3,115.6
C1-N2-C4,120.8
C3-N2-C4,117.4
N2-C4-N5,115.6
N2-C4-C9,124.6
N5-C4-C9,119.7
C4-N5-C6,118.1
N5-C6-N7,127.7
C6-N7-C8,113.7
N7-C8-C9,125.4
C8-C9-C10,117.6
C8-C9-C4,115.4
C10-C9-C4,126.7
C9-C10-O11,112.8